# Bond strengths, computed (gas phase, 298.15 K, some bonds left out, ±1.8 kJ/mol)

## COC(=O)PC

bond: radicals formed; bond dissociation enthalpy (kJ/mol)
- C-P: CO[C]=O + C[PH]; 304.2
- C-P: COC(=O)[PH] + methyl radical ([CH3]); 313.9
- P-H: COC(=O)[P]C + hydrogen atom ([H]); 336.2
- C-O: methoxy radical (C[O]) + CP[C]=O; 389.7
- C-H: [CH2]PC(=O)OC + hydrogen atom ([H]); 412.9
- C-H: [CH2]OC(=O)PC + hydrogen atom ([H]); 416.1

## COCPCC1CO1

- C-P: [CH2]OC + [PH]CC1CO1; 284.7
- C-P: COC[PH] + [CH2]C1CO1; 299.6
- C-O: methyl radical ([CH3]) + [O]CPCC1CO1; 322.0
- C-O: methoxy radical (C[O]) + [CH2]PCC1CO1; 332.1
- P-H: COC[P]CC1CO1 + hydrogen atom ([H]); 344.8
- C-H: CO[CH]PCC1CO1 + hydrogen atom ([H]); 383.1
- C-C: [CH2]PCOC + [CH]1CO1; 390.1
- C-H: COCP[CH]C1CO1 + hydrogen atom ([H]); 396.7
- C-H: [CH2]OCPCC1CO1 + hydrogen atom ([H]); 404.1
- C-H: COCPC[C]1CO1 + hydrogen atom ([H]); 425.2
- C-H: COCPCC1[CH]O1 + hydrogen atom ([H]); 434.1

## COCPCCl

- C-P: [CH2]OC + [PH]CCl; 286.5
- C-P: COC[PH] + [CH2]Cl; 296.3
- C-O: methyl radical ([CH3]) + [O]CPCCl; 324.3
- C-Cl: [CH2]PCOC + chlorine atom ([Cl]); 334.1
- C-O: methoxy radical (C[O]) + [CH2]PCCl; 334.5
- P-H: COC[P]CCl + hydrogen atom ([H]); 342.6
- C-H: CO[CH]PCCl + hydrogen atom ([H]); 382.6
- C-H: COCP[CH]Cl + hydrogen atom ([H]); 400.7
- C-H: [CH2]OCPCCl + hydrogen atom ([H]); 404.7

## COPC

- C-O: methyl radical ([CH3]) + CP[O]; 230.3
- C-P: CO[PH] + methyl radical ([CH3]); 296.2
- P-H: CO[P]C + hydrogen atom ([H]); 315.4
- O-P: methoxy radical (C[O]) + C[PH]; 345.5
- C-H: [CH2]OPC + hydrogen atom ([H]); 405.1
- C-H: [CH2]POC + hydrogen atom ([H]); 411.5

## COPCC(=O)O

- C-O: methyl radical ([CH3]) + [O]PCC(=O)O; 244.9
- C-P: CO[PH] + [CH2]C(=O)O; 278.5
- P-H: CO[P]CC(=O)O + hydrogen atom ([H]); 322.3
- O-P: methoxy radical (C[O]) + O=C(O)C[PH]; 350.9
- C-C: [CH2]POC + O=[C]O; 373.4
- C-H: COP[CH]C(=O)O + hydrogen atom ([H]); 386.9
- C-H: [CH2]OPCC(=O)O + hydrogen atom ([H]); 410.3
- C-O: COPC[C]=O + hydroxyl radical ([OH]); 456.1
- O-H: COPCC([O])=O + hydrogen atom ([H]); 458.7

## COPCC1CCC1

- C-O: methyl radical ([CH3]) + [O]PCC1CCC1; 230.2
- C-P: CO[PH] + [CH2]C1CCC1; 289.3
- P-H: CO[P]CC1CCC1 + hydrogen atom ([H]); 317.6
- O-P: methoxy radical (C[O]) + [PH]CC1CCC1; 346.7
- C-C: [CH2]POC + [CH]1CCC1; 362.7
- C-H: COP[CH]C1CCC1 + hydrogen atom ([H]); 400.2
- C-H: [CH2]OPCC1CCC1 + hydrogen atom ([H]); 404.5
- C-H: COPC[C]1CCC1 + hydrogen atom ([H]); 407.8
- C-H: COPCC1[CH]CC1 + hydrogen atom ([H]); 420.2
- C-H: COPCC1C[CH]C1 + hydrogen atom ([H]); 420.4